## Computed torsional energies (gas phase, the rest relaxed at each angle, atoms numbered as in the SMILES, hydrogens last, ±0.004 eV)

### FCCC=S

C2-C3-C4-S5 angle (degrees): relative energy (eV)
- 0: 0.030
- 60: 0.043
- 120: 0.000
- 180: 0.056
- 240: 0.000
- 300: 0.043

### Oc1cccc2ccccc12

H12-O1-C2-C3 angle (degrees): relative energy (eV)
- 0: 0.000
- 60: 0.118
- 120: 0.125
- 180: 0.054
- 240: 0.125
- 300: 0.118

### C=CNC(C)=O

C1-C2-N3-C4 angle (degrees): relative energy (eV)
- 0: 0.087
- 60: 0.237
- 120: 0.178
- 180: 0.000
- 240: 0.178
- 300: 0.237

### CS(=O)(=O)[C@@H]1C=CC2=CC=C[C@@H]21

C1-S2-C5-C6 angle (degrees): relative energy (eV)
- 0: 0.300
- 60: 0.000
- 120: 0.334
- 180: 0.132
- 240: 0.341
- 300: 0.129